Enthalpies of homolysis, computed (gas phase, 298.15 K, ±0.02 eV):

NC(=O)c1ccc2c(CO)c[nH]c2c1:

{"bond": "C-O", "radicals_formed": "[CH2]c1c[nH]c2cc(C(N)=O)ccc12 + hydroxyl radical ([OH])", "enthalpy_of_homolysis_ev": 3.542}
{"bond": "C-H", "radicals_formed": "NC(=O)c1ccc2c([CH]O)c[nH]c2c1 + hydrogen atom ([H])", "enthalpy_of_homolysis_ev": 3.696}
{"bond": "N-H", "radicals_formed": "NC(=O)c1ccc2c(c1)[N]C=C2CO + hydrogen atom ([H])", "enthalpy_of_homolysis_ev": 4.035}
{"bond": "C-N", "radicals_formed": "amino radical ([NH2]) + O=[C]c1ccc2c(CO)c[nH]c2c1", "enthalpy_of_homolysis_ev": 4.242}
{"bond": "C-C", "radicals_formed": "N[C]=O + OCc1c[nH]c2c[c]ccc12", "enthalpy_of_homolysis_ev": 4.419}
{"bond": "O-H", "radicals_formed": "NC(=O)c1ccc2c(C[O])c[nH]c2c1 + hydrogen atom ([H])", "enthalpy_of_homolysis_ev": 4.612}
{"bond": "C-C", "radicals_formed": "NC(=O)c1ccc2[c]c[nH]c2c1 + [CH2]O", "enthalpy_of_homolysis_ev": 4.648}
{"bond": "N-H", "radicals_formed": "[NH]C(=O)c1ccc2c(CO)c[nH]c2c1 + hydrogen atom ([H])", "enthalpy_of_homolysis_ev": 4.782}
{"bond": "C-H", "radicals_formed": "NC(=O)c1[c]cc2c(CO)c[nH]c2c1 + hydrogen atom ([H])", "enthalpy_of_homolysis_ev": 4.815}
{"bond": "C-H", "radicals_formed": "NC(=O)c1[c]c2[nH]cc(CO)c2cc1 + hydrogen atom ([H])", "enthalpy_of_homolysis_ev": 4.891}
{"bond": "C-H", "radicals_formed": "NC(=O)c1c[c]c2c(CO)c[nH]c2c1 + hydrogen atom ([H])", "enthalpy_of_homolysis_ev": 4.940}
{"bond": "C-H", "radicals_formed": "NC(=O)c1ccc2c(CO)[c][nH]c2c1 + hydrogen atom ([H])", "enthalpy_of_homolysis_ev": 5.171}

NC(=O)c1ccc2c(Cl)c[nH]c2c1:

{"bond": "N-H", "radicals_formed": "NC(=O)c1ccc2c(c1)[N]C=C2Cl + hydrogen atom ([H])", "enthalpy_of_homolysis_ev": 3.898}
{"bond": "C-N", "radicals_formed": "amino radical ([NH2]) + O=[C]c1ccc2c(Cl)c[nH]c2c1", "enthalpy_of_homolysis_ev": 4.241}
{"bond": "C-C", "radicals_formed": "N[C]=O + Clc1c[nH]c2c[c]ccc12", "enthalpy_of_homolysis_ev": 4.415}
{"bond": "C-Cl", "radicals_formed": "NC(=O)c1ccc2[c]c[nH]c2c1 + chlorine atom ([Cl])", "enthalpy_of_homolysis_ev": 4.418}
{"bond": "N-H", "radicals_formed": "[NH]C(=O)c1ccc2c(Cl)c[nH]c2c1 + hydrogen atom ([H])", "enthalpy_of_homolysis_ev": 4.786}
{"bond": "C-H", "radicals_formed": "NC(=O)c1[c]cc2c(Cl)c[nH]c2c1 + hydrogen atom ([H])", "enthalpy_of_homolysis_ev": 4.825}
{"bond": "C-H", "radicals_formed": "NC(=O)c1[c]c2[nH]cc(Cl)c2cc1 + hydrogen atom ([H])", "enthalpy_of_homolysis_ev": 4.899}
{"bond": "C-H", "radicals_formed": "NC(=O)c1c[c]c2c(Cl)c[nH]c2c1 + hydrogen atom ([H])", "enthalpy_of_homolysis_ev": 4.958}
{"bond": "C-H", "radicals_formed": "NC(=O)c1ccc2c(Cl)[c][nH]c2c1 + hydrogen atom ([H])", "enthalpy_of_homolysis_ev": 5.244}

NC(=O)c1ccc2c(O)c[nH]c2c1:

{"bond": "O-H", "radicals_formed": "NC(=O)c1ccc2c([O])c[nH]c2c1 + hydrogen atom ([H])", "enthalpy_of_homolysis_ev": 3.275}
{"bond": "N-H", "radicals_formed": "NC(=O)c1ccc2c(c1)[N]C=C2O + hydrogen atom ([H])", "enthalpy_of_homolysis_ev": 3.665}
{"bond": "C-N", "radicals_formed": "amino radical ([NH2]) + O=[C]c1ccc2c(O)c[nH]c2c1", "enthalpy_of_homolysis_ev": 4.222}
{"bond": "C-C", "radicals_formed": "N[C]=O + Oc1c[nH]c2c[c]ccc12", "enthalpy_of_homolysis_ev": 4.419}
{"bond": "N-H", "radicals_formed": "[NH]C(=O)c1ccc2c(O)c[nH]c2c1 + hydrogen atom ([H])", "enthalpy_of_homolysis_ev": 4.766}
{"bond": "C-H", "radicals_formed": "NC(=O)c1[c]cc2c(O)c[nH]c2c1 + hydrogen atom ([H])", "enthalpy_of_homolysis_ev": 4.823}
{"bond": "C-H", "radicals_formed": "NC(=O)c1[c]c2[nH]cc(O)c2cc1 + hydrogen atom ([H])", "enthalpy_of_homolysis_ev": 4.881}
{"bond": "C-O", "radicals_formed": "NC(=O)c1ccc2[c]c[nH]c2c1 + hydroxyl radical ([OH])", "enthalpy_of_homolysis_ev": 4.889}
{"bond": "C-H", "radicals_formed": "NC(=O)c1c[c]c2c(O)c[nH]c2c1 + hydrogen atom ([H])", "enthalpy_of_homolysis_ev": 4.891}
{"bond": "C-H", "radicals_formed": "NC(=O)c1ccc2c(O)[c][nH]c2c1 + hydrogen atom ([H])", "enthalpy_of_homolysis_ev": 4.904}

NC(=O)c1ccc2c([N+](=O)[O-])c[nH]c2c1:

{"bond": "C-N", "radicals_formed": "NC(=O)c1ccc2[c]c[nH]c2c1 + O=[N+][O-]", "enthalpy_of_homolysis_ev": 3.501}
{"bond": "N-H", "radicals_formed": "NC(=O)c1ccc2c(c1)[N]C=C2[N+](=O)[O-] + hydrogen atom ([H])", "enthalpy_of_homolysis_ev": 4.202}
{"bond": "C-N", "radicals_formed": "amino radical ([NH2]) + O=[C]c1ccc2c([N+](=O)[O-])c[nH]c2c1", "enthalpy_of_homolysis_ev": 4.274}
{"bond": "C-C", "radicals_formed": "N[C]=O + O=[N+]([O-])c1c[nH]c2c[c]ccc12", "enthalpy_of_homolysis_ev": 4.410}
{"bond": "N-H", "radicals_formed": "[NH]C(=O)c1ccc2c([N+](=O)[O-])c[nH]c2c1 + hydrogen atom ([H])", "enthalpy_of_homolysis_ev": 4.804}
{"bond": "C-H", "radicals_formed": "NC(=O)c1[c]cc2c([N+](=O)[O-])c[nH]c2c1 + hydrogen atom ([H])", "enthalpy_of_homolysis_ev": 4.825}
{"bond": "C-H", "radicals_formed": "NC(=O)c1[c]c2[nH]cc([N+](=O)[O-])c2cc1 + hydrogen atom ([H])", "enthalpy_of_homolysis_ev": 4.929}
{"bond": "C-H", "radicals_formed": "NC(=O)c1c[c]c2c([N+](=O)[O-])c[nH]c2c1 + hydrogen atom ([H])", "enthalpy_of_homolysis_ev": 5.000}
{"bond": "C-H", "radicals_formed": "NC(=O)c1ccc2c([N+](=O)[O-])[c][nH]c2c1 + hydrogen atom ([H])", "enthalpy_of_homolysis_ev": 5.291}